Bonds broken and formed, computed (gas phase, 298.15 K, bond dissociation enthalpies in kJ/mol, machine-learned potential, ±1.9 kJ/mol)

C#CCOCS + CCl (chloromethane) → CCOCS + C#CCl (chloroacetylene); broken C-C in C#CCOCS 504.7, C-Cl in CCl (chloromethane) 349.7; formed C-C in CCOCS 369.5, C-Cl in C#CCl (chloroacetylene) 458.6; ΔH 854.4 - 828.1 = 26.3 kJ/mol